# Conformers of CN(C)CNC(=O)OCC(=O)O (computed, gas phase, atoms numbered as in the SMILES, hydrogens last, ±0.004 eV)

conformer  shape                                                                                                                       energy above the lowest (eV)
1          C1-N2-C4-N5 68°; N2-C4-N5-C6 57°; C4-N5-C6-O7 -159°; N5-C6-O8-C9 -163°; C6-O8-C9-C10 100°; hydrogen bond O12-H···N2 1.85 Å  0.000
2          C1-N2-C4-N5 -69°; N2-C4-N5-C6 107°; C4-N5-C6-O7 6°; N5-C6-O8-C9 -173°; C6-O8-C9-C10 75°                                     0.075
3          C1-N2-C4-N5 -65°; N2-C4-N5-C6 95°; C4-N5-C6-O7 -173°; N5-C6-O8-C9 -178°; C6-O8-C9-C10 75°                                   0.091
4          C1-N2-C4-N5 69°; N2-C4-N5-C6 -105°; C4-N5-C6-O7 -8°; N5-C6-O8-C9 176°; C6-O8-C9-C10 -71°                                    0.107
5          C1-N2-C4-N5 -64°; N2-C4-N5-C6 96°; C4-N5-C6-O7 -175°; N5-C6-O8-C9 179°; C6-O8-C9-C10 72°                                    0.138